Computed tautomeric equilibria (gas phase, 298.15 K, from a machine-learned potential, ±0.02 eV)

tautomer A,tautomer B,ΔH (A to B) (eV),ΔG (A to B) (eV)
CCC1=CC=CC(N)C1=O,CCc1cccc(N)c1O,-0.969,-0.962
CCc1cccc(N=C(C)O)c1C,CCc1cccc(NC(C)=O)c1C,-0.392,-0.403
C=C(O)Nc1cccc(CC)c1C,CCc1cccc(NC(C)=O)c1C,-0.999,-1.025